Conformers of C=C(/C=C/c1cccs1)c1cccs1 (computed, isolated molecules, atoms numbered as in the SMILES, hydrogens last, ±0.4 kJ/mol):

{"conformer": "1", "shape": "C1-C2-C3-C4 169°; C3-C4-C5-C6 179°; C1-C2-C10-C11 -49°", "delta_e_kj_per_mol": 0.00}
{"conformer": "2", "shape": "C1-C2-C3-C4 40°; C3-C4-C5-C6 -173°; C1-C2-C10-C11 -160°", "delta_e_kj_per_mol": 3.04}
{"conformer": "3", "shape": "C1-C2-C3-C4 170°; C3-C4-C5-C6 6°; C1-C2-C10-C11 134°", "delta_e_kj_per_mol": 3.41}
{"conformer": "4", "shape": "C1-C2-C3-C4 170°; C3-C4-C5-C6 -2°; C1-C2-C10-C11 -49°", "delta_e_kj_per_mol": 4.88}
{"conformer": "5", "shape": "C1-C2-C3-C4 -39°; C3-C4-C5-C6 174°; C1-C2-C10-C11 -27°", "delta_e_kj_per_mol": 5.85}